Isomers, calculated (isolated molecules, 298.15 K, from a machine-learned potential, ±1.1 kJ/mol):

C12H24N2OSi:

{"isomer": "C[Si](C)(C)[C@@]12CCCC[C@H]1CN[C@H]2C(N)=O", "relative_enthalpy_kj_per_mol": 27.6}
{"isomer": "C[Si](C)(C)[C@@]12CCCC[C@H]1CN[C@@H]2C(N)=O", "relative_enthalpy_kj_per_mol": 21.1}
{"isomer": "C[Si](C)(C)[C@@]12CCCC[C@@H]1CN[C@H]2C(N)=O", "relative_enthalpy_kj_per_mol": 15.9}
{"isomer": "C[Si](C)(C)[C@@]12CCCC[C@@H]1CN[C@@H]2C(N)=O", "relative_enthalpy_kj_per_mol": 0.0}

C7H12F2N6O:

{"isomer": "N[C@@H]1CCNC[C@@H]1Oc1nnn(C(F)F)n1", "relative_enthalpy_kj_per_mol": 1.8}
{"isomer": "N[C@@H]1CCNC[C@H]1Oc1nnn(C(F)F)n1", "relative_enthalpy_kj_per_mol": 0.0}